Tautomers (calculated, isolated molecules, 298.15 K, ±0.4 kcal/mol)

{"tautomer_a": "C#CCNC(O)=CC=C", "tautomer_b": "C#CCNC(=O)CC=C", "delta_h_a_to_b_kcal_per_mol": -19.7, "delta_g_a_to_b_kcal_per_mol": -20.1, "b_at_equilibrium": ">99"}
{"tautomer_a": "C#CCN=C(O)CC=C", "tautomer_b": "C#CCNC(=O)CC=C", "delta_h_a_to_b_kcal_per_mol": -14.8, "delta_g_a_to_b_kcal_per_mol": -15.5, "b_at_equilibrium": ">99"}
{"tautomer_a": "ON=Cc1cnn[nH]1", "tautomer_b": "ON=Cc1cn[nH]n1", "delta_h_a_to_b_kcal_per_mol": -2.2, "delta_g_a_to_b_kcal_per_mol": -2.3, "b_at_equilibrium": 98}
{"tautomer_a": "O=NC=C1C=NNN1", "tautomer_b": "ON=Cc1cn[nH]n1", "delta_h_a_to_b_kcal_per_mol": -41.2, "delta_g_a_to_b_kcal_per_mol": -41.1, "b_at_equilibrium": ">99"}
{"tautomer_a": "O=NCc1c[nH]nn1", "tautomer_b": "ON=Cc1cn[nH]n1", "delta_h_a_to_b_kcal_per_mol": -21.7, "delta_g_a_to_b_kcal_per_mol": -20.7, "b_at_equilibrium": ">99"}
{"tautomer_a": "O=NCc1cn[nH]n1", "tautomer_b": "ON=Cc1cn[nH]n1", "delta_h_a_to_b_kcal_per_mol": -18.4, "delta_g_a_to_b_kcal_per_mol": -17.3, "b_at_equilibrium": ">99"}